Vibrations of CC(=O)N[C@H]1C[C@@H]2CCC[C@H]2[C@H]1NCS(N)(=O)=O, C11H21N3O3S (calculated, isolated molecules, harmonic):

Vibrational wavenumbers, cm⁻¹: 42, 56, 74, 95, 100, 104, 111, 123, 149, 173, 184, 216, 236, 273, 292, 312, 323, 330, 381, 416, 442, 451, 468, 494, 501, 554, 562, 618, 622, 646, 673, 689, 722, 749, 768, 806, 823, 850, 882, 900, 922, 937, 958, 967, 974, 998, 1018, 1021, 1057, 1065, 1090, 1104, 1121, 1145, 1151, 1156, 1164, 1186, 1194, 1205, 1230, 1244, 1268, 1274, 1280, 1293, 1302, 1307, 1319, 1320, 1328, 1331, 1370, 1382, 1388, 1396, 1407, 1417, 1422, 1462, 1481, 1492, 1493, 1500, 1503, 1505, 1520, 1547, 1595, 1720, 2978, 3025, 3040, 3045, 3050, 3056, 3059, 3066, 3069, 3079, 3091, 3096, 3102, 3118, 3137, 3142, 3153, 3414, 3523, 3626, 3647
Zero-point energy: 210.5 kcal/mol
Entropy at 298.15 K (vibrations below 60 cm^-1 counted as 60): 570.3 J/(mol K)
Rotational constants (GHz): 0.573, 0.287, 0.213